## Conformers, calculated (gas phase, atoms numbered as in the SMILES, hydrogens last, ±0.4 kJ/mol)

### CS[C@H]1CO[C@@H](OC(=O)c2cc(C(F)(F)F)ncn2)SC1

conformer: shape, energy above the lowest (kJ/mol)
1: C1-S2-C3-C4 77°; O5-C6-O7-C8 -84°; C6-O7-C8-O9 -5°; O7-C8-C10-C11 177°; C11-C12-C13-F14 -4°; S2 on C3 equatorial; O7 on C6 axial, 0.00
2: C1-S2-C3-C4 -71°; O5-C6-O7-C8 -89°; C6-O7-C8-O9 -5°; O7-C8-C10-C11 174°; C11-C12-C13-F14 1°; S2 on C3 equatorial; O7 on C6 axial, 0.75
3: C1-S2-C3-C4 76°; O5-C6-O7-C8 -150°; C6-O7-C8-O9 3°; O7-C8-C10-C11 11°; C11-C12-C13-F14 -117°; S2 on C3 equatorial; O7 on C6 axial, 5.57
4: C1-S2-C3-C4 -72°; O5-C6-O7-C8 -83°; C6-O7-C8-O9 -4°; O7-C8-C10-C11 180°; C11-C12-C13-F14 0°, 14.38
5: C1-S2-C3-C4 80°; O5-C6-O7-C8 82°; C6-O7-C8-O9 -6°; O7-C8-C10-C11 -178°; C11-C12-C13-F14 0°; S2 on C3 equatorial; O7 on C6 axial, 16.53

### C[C@H](CC(F)(F)F)C[C@](C)(c1ccnc2ccnnc12)[C@@H](C)O

1: C1-C2-C3-C4 67°; C2-C3-C4-F5 169°; C1-C2-C8-C9 -62°; C2-C8-C9-C10 90°; C8-C9-C11-C12 124°, 0.00
2: C1-C2-C3-C4 77°; C2-C3-C4-F5 57°; C1-C2-C8-C9 -133°; C2-C8-C9-C10 -54°; C8-C9-C11-C12 1°; hydrogen bond O23-H···N19 1.89 Å, 1.88
3: C1-C2-C3-C4 70°; C2-C3-C4-F5 171°; C1-C2-C8-C9 -146°; C2-C8-C9-C10 -179°; C8-C9-C11-C12 6°; hydrogen bond O23-H···N19 1.87 Å, 4.79
4: C1-C2-C3-C4 87°; C2-C3-C4-F5 62°; C1-C2-C8-C9 -100°; C2-C8-C9-C10 69°; C8-C9-C11-C12 147°, 5.67
5: C1-C2-C3-C4 87°; C2-C3-C4-F5 -179°; C1-C2-C8-C9 -100°; C2-C8-C9-C10 69°; C8-C9-C11-C12 146°, 6.85

### C[C@H](CC(F)(F)F)C[C@@](C)(c1ccnc2ccnnc12)[C@@H](C)O

1: C1-C2-C3-C4 61°; C2-C3-C4-F5 48°; C1-C2-C8-C9 -106°; C2-C8-C9-C10 59°; C8-C9-C11-C12 -114°; hydrogen bond O23-H···N19 1.86 Å, 0.00
2: C1-C2-C3-C4 167°; C2-C3-C4-F5 74°; C1-C2-C8-C9 -66°; C2-C8-C9-C10 -50°; C8-C9-C11-C12 -125°; hydrogen bond O23-H···N19 1.88 Å, 4.20
3: C1-C2-C3-C4 83°; C2-C3-C4-F5 61°; C1-C2-C8-C9 -138°; C2-C8-C9-C10 -68°; C8-C9-C11-C12 -125°, 10.92
4: C1-C2-C3-C4 167°; C2-C3-C4-F5 75°; C1-C2-C8-C9 -70°; C2-C8-C9-C10 -57°; C8-C9-C11-C12 -130°, 11.85
5: C1-C2-C3-C4 67°; C2-C3-C4-F5 50°; C1-C2-C8-C9 55°; C2-C8-C9-C10 -74°; C8-C9-C11-C12 -125°, 20.54